## Vibrations (computed, gas phase, harmonic)

### COC(=O)c1cnnc(Cl)c1OC(F)(F)F, C7H4ClF3N2O3

Frequencies (harmonic, cm-1): 32, 50, 56, 74, 99, 120, 149, 167, 212, 220, 270, 302, 316, 360, 389, 434, 450, 512, 535, 574, 588, 638, 667, 703, 762, 766, 818, 860, 895, 947, 959, 1009, 1079, 1174, 1185, 1189, 1216, 1226, 1244, 1264, 1317, 1324, 1377, 1436, 1481, 1498, 1505, 1574, 1622, 1791, 3072, 3158, 3192, 3213
Zero-point energy: 3.228 eV
Entropy at 298.15 K (vibrations below 60 cm^-1 counted as 60): 507.7 J/(mol K)
Rotational constants (GHz): 0.624, 0.461, 0.302

### COC(=O)c1cnnc(N(CSC)[C@H](C)c2nnno2)n1, C10H13N7O3S

Frequencies (harmonic, cm-1): 22, 31, 37, 47, 54, 64, 84, 97, 116, 132, 147, 159, 170, 178, 197, 209, 232, 254, 282, 306, 328, 346, 372, 383, 441, 496, 507, 568, 589, 602, 667, 687, 694, 703, 712, 760, 787, 792, 801, 818, 864, 907, 919, 968, 979, 982, 1012, 1024, 1027, 1045, 1067, 1090, 1101, 1124, 1152, 1173, 1186, 1204, 1227, 1237, 1289, 1322, 1336, 1358, 1361, 1364, 1389, 1415, 1430, 1442, 1464, 1474, 1482, 1486, 1498, 1500, 1505, 1509, 1549, 1577, 1583, 1596, 1788, 3047, 3059, 3064, 3068, 3069, 3136, 3141, 3154, 3154, 3158, 3164, 3190, 3239
Zero-point energy: 6.851 eV
Entropy at 298.15 K (vibrations below 60 cm^-1 counted as 60): 630.8 J/(mol K)
Rotational constants (GHz): 0.416, 0.233, 0.174

### COC(=O)c1cnnc(OC(=O)c2nn[nH]n2)n1, C7H5N7O4

Frequencies (harmonic, cm-1): 16, 29, 32, 51, 66, 108, 135, 152, 156, 197, 217, 245, 316, 329, 356, 425, 439, 477, 551, 572, 631, 648, 685, 700, 741, 763, 805, 815, 822, 895, 954, 959, 1018, 1028, 1040, 1052, 1089, 1104, 1171, 1180, 1186, 1206, 1224, 1238, 1279, 1354, 1355, 1376, 1440, 1479, 1485, 1498, 1505, 1540, 1572, 1598, 1786, 1837, 3071, 3155, 3193, 3233, 3650
Zero-point energy: 4.044 eV
Entropy at 298.15 K (vibrations below 60 cm^-1 counted as 60): 529.1 J/(mol K)
Rotational constants (GHz): 0.901, 0.201, 0.176

### COC(=O)c1cnnc(OC)c1O, C7H8N2O4

Frequencies (harmonic, cm-1): 52, 93, 126, 142, 156, 162, 196, 232, 235, 317, 326, 351, 365, 451, 516, 540, 620, 629, 670, 769, 791, 801, 830, 880, 919, 940, 1023, 1074, 1113, 1185, 1186, 1208, 1222, 1250, 1284, 1329, 1384, 1413, 1430, 1468, 1487, 1494, 1498, 1507, 1508, 1524, 1596, 1664, 1739, 3061, 3073, 3142, 3159, 3177, 3192, 3212, 3487
Zero-point energy: 4.290 eV
Entropy at 298.15 K (vibrations below 60 cm^-1 counted as 60): 449.3 J/(mol K)
Rotational constants (GHz): 1.971, 0.485, 0.391

### COC(=O)c1cnnc(S[C@]2(C#N)O[C@H]3OCN[C@H]3O2)c1, C11H10N4O5S

Frequencies (harmonic, cm-1): 11, 37, 52, 68, 73, 74, 104, 111, 150, 151, 176, 191, 215, 222, 244, 250, 323, 334, 375, 408, 440, 475, 493, 500, 513, 519, 549, 566, 625, 684, 721, 742, 775, 776, 781, 816, 889, 892, 910, 929, 935, 936, 961, 992, 1000, 1019, 1027, 1046, 1066, 1086, 1111, 1129, 1142, 1172, 1182, 1186, 1202, 1212, 1233, 1254, 1315, 1329, 1338, 1370, 1375, 1396, 1410, 1410, 1467, 1482, 1497, 1507, 1544, 1577, 1635, 1792, 2284, 3057, 3072, 3158, 3160, 3164, 3176, 3190, 3214, 3216, 3556
Zero-point energy: 5.998 eV
Entropy at 298.15 K (vibrations below 60 cm^-1 counted as 60): 590.9 J/(mol K)
Rotational constants (GHz): 0.731, 0.145, 0.127

### COC(=O)c1cnnc(S[C@]2(C#N)O[C@@H]3OCN[C@H]3O2)c1, C11H10N4O5S

Frequencies (harmonic, cm-1): 15, 21, 36, 57, 63, 102, 109, 129, 149, 152, 172, 187, 209, 221, 278, 298, 334, 347, 356, 388, 418, 423, 444, 461, 489, 507, 540, 601, 638, 666, 683, 689, 753, 755, 776, 781, 873, 887, 904, 936, 942, 952, 977, 979, 1008, 1026, 1054, 1077, 1090, 1113, 1128, 1150, 1160, 1164, 1186, 1194, 1213, 1226, 1234, 1251, 1285, 1324, 1387, 1399, 1409, 1413, 1434, 1463, 1482, 1488, 1497, 1506, 1541, 1575, 1624, 1791, 2290, 2996, 3045, 3068, 3072, 3151, 3157, 3192, 3214, 3229, 3576
Zero-point energy: 5.987 eV
Entropy at 298.15 K (vibrations below 60 cm^-1 counted as 60): 590.1 J/(mol K)
Rotational constants (GHz): 0.687, 0.149, 0.136